Electron affinities of radicals, calculated (isolated molecules, 298.15 K, from a machine-learned potential, ±3 kJ/mol):

radical: anion | electron affinity (kJ/mol)
- C=CCC(c1ccccc1)c1ccc([NH])cc1: C=CCC(c1ccccc1)c1ccc([NH-])cc1 | 167.6